Electron affinities of radicals (calculated, isolated molecules, 298.15 K, from a machine-learned potential, ±0.03 eV)

| radical | anion | electron affinity (eV) |
| --- | --- | --- |
| CC(C)(C)c1ncc(C[O])cn1 | CC(C)(C)c1ncc(C[O-])cn1 | 2.526 |
| COc1nc([NH])c[nH]1 | COc1nc([NH-])c[nH]1 | 0.850 |
| COC1=NC(N)=C[N]1 | COc1nc(N)c[n-]1 | 1.717 |
| COC(=O)[C]1CCN(C(=O)O)C(=O)C1 | COC(=O)[C-]1CCN(C(=O)O)C(=O)C1 | 2.209 |
| COC(=O)C1CCN(C([O])=O)C(=O)C1 | COC(=O)C1CCN(C(=O)[O-])C(=O)C1 | 3.637 |
| COC(=O)C1[CH]C(=O)N(C(=O)O)CC1 | COC(=O)C1[CH-]C(=O)N(C(=O)O)CC1 | 2.815 |
| [CH2]C(=O)c1c(C(C)(C)OC)ccc2c1CCCC2 | [CH2-]C(=O)c1c(C(C)(C)OC)ccc2c1CCCC2 | 2.242 |